Tautomers (calculated, isolated molecules, 298.15 K, machine-learned potential, ±1.7 kJ/mol):

tautomer A	tautomer B	ΔH (A to B) (kJ/mol)	ΔG (A to B) (kJ/mol)	B at equilibrium (%)
CSc1cnc(O)cn1	CSc1c[nH]c(=O)cn1	18.8	18.3	<1